Calculated electron affinities of radicals (gas phase, 298.15 K, ±1.8 kJ/mol)

{"radical": "CCC(C)([NH])C#N", "anion": "CCC(C)([NH-])C#N", "electron_affinity_kj_per_mol": 164.9}